# Computed electron affinities of radicals (isolated molecules, 298.15 K, machine-learned potential, ±0.03 eV)

{"radical": "CC(N[NH])Oc1cnc2c(CN)cc(NN)cc2c1", "anion": "CC(N[NH-])Oc1cnc2c(CN)cc(NN)cc2c1", "electron_affinity_ev": 0.842}
{"radical": "CC(NN)Oc1cnc2c(C[NH])cc(NN)cc2c1", "anion": "CC(NN)Oc1cnc2c(C[NH-])cc(NN)cc2c1", "electron_affinity_ev": 1.078}
{"radical": "CC(NN)Oc1cnc2c(CN)cc(N[NH])cc2c1", "anion": "CC(NN)Oc1cnc2c(CN)cc(N[NH-])cc2c1", "electron_affinity_ev": 1.121}
{"radical": "CC([N]O)NC1(C)SCCN1C#N", "anion": "CC([N-]O)NC1(C)SCCN1C#N", "electron_affinity_ev": 1.143}
{"radical": "CC(N[O])NC1(C)SCCN1C#N", "anion": "CC(N[O-])NC1(C)SCCN1C#N", "electron_affinity_ev": 1.188}
{"radical": "CC(NN)Oc1cnc2c(CN)cc([N]N)cc2c1", "anion": "CC(NN)Oc1cnc2c(CN)cc([N-]N)cc2c1", "electron_affinity_ev": 1.726}
{"radical": "CC([O])C1(F)CC1S", "anion": "CC([O-])C1(F)CC1S", "electron_affinity_ev": 2.518}
{"radical": "CC(O)C1(F)CC1[S]", "anion": "CC(O)C1(F)CC1[S-]", "electron_affinity_ev": 2.637}
{"radical": "CC(NO)Oc1cc(F)ccc1OCN([O])c1ncno1", "anion": "CC(NO)Oc1cc(F)ccc1OCN([O-])c1ncno1", "electron_affinity_ev": 2.841}
{"radical": "CC([O])(C[N+](=O)[O-])c1cnon1", "anion": "CC([O-])(C[N+](=O)[O-])c1cnon1", "electron_affinity_ev": 3.465}